Geometry (computed, isolated molecules, Å, at the energy minimum):

CNc1cccc(CCN)c1N(C)C, C11H19N3

Rotational constants (GHz): 1.040, 0.482, 0.367

33
CNc1cccc(CCN)c1N(C)C
H -2.20 -1.64 0.74
C 2.87 -0.44 0.15
H 3.93 -0.60 0.02
H -0.59 0.42 -2.74
H 2.33 -1.58 -1.58
H -1.33 -1.48 -1.24
C -0.32 -1.40 -1.62
H -1.39 -1.16 2.24
H -1.38 1.74 -0.72
H -2.18 -1.20 -3.57
H 0.02 -2.41 -1.84
C 1.97 -0.98 -0.75
H -2.35 0.31 -1.10
H 1.93 2.78 2.66
H -2.92 -0.40 1.78
H 3.13 0.71 1.95
C -1.98 -0.79 1.40
N -1.23 -1.28 -3.89
C 1.05 0.50 1.42
C 2.42 0.30 1.24
C -2.00 0.96 -0.29
H 2.13 1.49 3.85
N 0.55 1.17 2.52
C 0.60 -0.78 -0.60
H -2.88 1.42 0.16
C 0.13 -0.02 0.48
H -0.40 1.47 2.36
H -1.19 -0.81 -4.79
N -1.24 0.28 0.74
C -0.33 -0.62 -2.94
H 0.67 -0.63 -3.36
C 1.40 2.06 3.28
H 0.78 2.60 4.00

CNc1cccc(F)c1C(=O)C(C(N)=O)C(N)=O, C11H12FN3O3

Rotational constants (GHz): 0.689, 0.314, 0.246

30
CNc1cccc(F)c1C(=O)C(C(N)=O)C(N)=O
C -0.52 -0.12 0.54
H 0.23 -2.01 1.23
H -1.66 1.52 -0.91
F 2.07 -1.38 0.36
N -1.10 1.56 -1.74
C -1.47 2.43 -2.83
C 0.95 0.95 -2.80
H -3.33 -1.41 3.00
C 2.15 0.27 -2.80
C -0.25 -1.13 1.65
C 0.06 0.86 -1.71
H -2.68 -0.19 1.91
H 2.81 0.36 -3.65
H 3.46 -1.04 -1.68
H 1.76 -0.92 4.32
H 0.68 1.56 -3.65
H -0.74 3.23 -2.98
H 0.67 -2.17 3.77
O 1.15 0.65 2.47
C 2.52 -0.52 -1.72
O -1.23 -2.72 3.09
N -2.58 -1.02 2.47
C 1.65 -0.61 -0.66
H -1.57 1.88 -3.77
H -2.43 2.88 -2.59
C 0.77 -0.49 2.62
C 0.40 0.03 -0.59
O -1.55 0.57 0.61
N 1.19 -1.32 3.60
C -1.42 -1.69 2.45

CNc1cccc(N(C)C#CN2OC[C@H](OC)[C@H]2CO)c1, C15H21N3O3

Rotational constants (GHz): 0.473, 0.189, 0.148

42
CNc1cccc(N(C)C#CN2OC[C@H](OC)[C@H]2CO)c1
H -2.47 -2.14 -1.63
N 2.14 -1.71 0.55
H -1.66 -3.12 -0.38
O 2.89 -1.71 -0.70
H 1.52 -0.57 -1.78
H 2.35 -1.90 -2.64
N 1.20 1.91 1.66
C 1.50 -4.05 0.63
H 2.54 3.38 2.32
H 2.40 -4.30 0.06
H -1.60 0.39 -1.99
C -1.16 4.65 0.93
C -1.97 4.07 -0.03
H 0.17 -2.38 0.86
H -2.77 0.22 -0.68
H -3.32 0.51 -2.34
H -2.78 4.63 -0.48
H -3.43 2.63 -1.50
H 2.76 1.76 3.01
C 1.48 0.67 1.25
H 1.42 2.79 3.56
C -1.58 -2.72 -1.39
C 1.89 -1.60 -1.71
C -1.73 2.75 -0.44
C -0.68 2.03 0.13
H 0.51 4.43 2.25
O -0.47 -1.85 -1.52
N -2.52 2.19 -1.43
C 1.76 -0.46 0.90
H -1.49 -3.56 -2.08
C 2.03 2.50 2.70
C 0.75 -2.50 -1.24
C -2.55 0.75 -1.61
C -0.10 3.95 1.50
H 0.76 -3.48 -1.73
H -1.35 5.66 1.24
H 0.70 -5.82 0.53
H -0.48 1.01 -0.16
C 0.14 2.64 1.09
O 0.42 -4.93 0.34
C 1.04 -2.65 0.27
H 1.75 -4.07 1.70

CNc1cccc(N(C)C#CN2OC[C@H](OC)[C@@H]2CO)c1, C15H21N3O3

Rotational constants (GHz): 0.609, 0.128, 0.113

42
CNc1cccc(N(C)C#CN2OC[C@H](OC)[C@@H]2CO)c1
H 4.69 -0.84 4.27
H 0.36 -0.06 2.71
H -3.10 -0.25 -2.76
C 3.40 2.85 2.06
H -0.09 -3.45 -0.52
H -2.14 2.81 -1.26
C -0.75 -2.75 -1.01
H 3.17 3.02 3.11
H -1.72 -4.26 -2.18
C -0.58 1.33 -0.11
C -1.66 -3.21 -1.94
H -4.71 -2.46 -5.10
C 0.22 1.77 0.69
H -2.19 1.83 -2.74
O 3.29 4.04 1.30
C 2.44 0.48 2.31
N 1.09 2.30 1.58
O 0.71 1.97 2.94
N -1.46 0.87 -1.01
H 0.04 -1.04 0.05
H 1.27 0.44 4.17
H 3.86 -1.63 2.90
H 2.94 -1.14 4.34
C 1.13 0.61 3.10
C -2.44 -0.95 -2.27
C -0.67 -1.40 -0.68
C -1.52 -0.49 -1.32
C 2.47 1.79 1.49
H -3.40 1.57 -1.46
C -2.35 1.82 -1.66
O 3.59 0.41 3.12
C 3.77 -0.87 3.68
N -3.46 -2.78 -3.49
H 2.35 4.26 1.30
C -4.12 -1.87 -4.40
C -2.52 -2.31 -2.58
H 2.41 -0.39 1.65
H -3.21 -3.67 -3.89
H 2.69 1.62 0.44
H 4.43 2.51 1.98
H -4.80 -1.22 -3.85
H -3.42 -1.25 -4.96

CNc1cccc(N(C)C/C=C/[C@H]2CO[C@H]3CO[C@H]23)c1, C16H22N2O2

Rotational constants (GHz): 0.465, 0.215, 0.168

42
CNc1cccc(N(C)C/C=C/[C@H]2CO[C@H]3CO[C@H]23)c1
C -0.77 -4.41 -1.00
H -0.41 -2.50 0.35
C -0.92 3.04 1.77
O 1.27 -4.30 0.84
C 2.11 0.35 -0.55
C 0.25 -2.76 -0.49
C 1.87 2.76 2.04
C -2.30 3.16 1.63
C -2.99 2.53 0.62
H 1.40 2.52 3.00
H -0.90 -5.19 -1.75
H 2.23 -2.21 -1.15
H -1.62 1.12 -2.92
H 2.89 2.39 2.08
H -1.69 -0.42 -2.04
C -2.28 0.43 -2.39
N -2.98 1.05 -1.29
N 1.17 2.08 0.97
H -3.86 1.47 -1.53
H -0.36 1.02 -0.89
H 1.34 -4.42 -1.22
H -2.85 3.77 2.35
H 0.92 -0.40 0.99
H 3.09 -3.27 0.82
C 1.58 -2.07 -0.28
C -0.90 1.64 -0.20
C 1.94 1.81 -0.22
H 1.49 2.30 -1.09
H -3.02 0.04 -3.09
H -1.58 -4.41 -0.27
C 1.53 -0.64 0.12
C 2.02 -3.04 0.90
O -0.63 -3.08 -1.63
C 0.63 -4.18 -0.41
H -4.07 2.62 0.54
H 2.70 0.13 -1.43
H -0.42 3.55 2.58
H 1.82 -2.59 1.86
C -2.29 1.75 -0.31
C -0.21 2.26 0.85
H 1.88 3.85 1.93
H 2.93 2.26 -0.10